Enthalpies of isomers (calculated, gas phase, 298.15 K, machine-learned potential, ±0.2 kcal/mol)

**C10H9ClFNO**

| isomer | enthalpy above the lowest of these (kcal/mol) |
| --- | --- |
| O=C(CCF)/N=C/c1ccc(Cl)cc1 | 0.0 |
| O=C(CCF)/N=C\c1ccc(Cl)cc1 | 2.7 |

**C9H11NO2S**

| isomer | enthalpy above the lowest of these (kcal/mol) |
| --- | --- |
| CS(=O)(=O)/C=C/c1cccc(N)c1 | 0.0 |
| CS(=O)(=O)/C=C\c1cccc(N)c1 | 3.7 |

**C5H7F2NO**

| isomer | enthalpy above the lowest of these (kcal/mol) |
| --- | --- |
| FC(F)[C@H]1N[C@@H]1[C@@H]1CO1 | 0.0 |
| FC(F)[C@H]1N[C@@H]1[C@H]1CO1 | 0.4 |
| FC(F)[C@H]1N[C@H]1[C@H]1CO1 | 1.8 |
| FC(F)[C@H]1N[C@H]1[C@@H]1CO1 | 2.0 |